Calculated positions (Å), relaxed molecules. Atoms in the order of the SMILES, hydrogens last

CC(=O)C[C@H](CN)CCF

C5 [C@H]: H16, C6, C8 anticlockwise seen from C4

Positions:
C1 -0.195 -2.163 -2.747
C2 -0.660 -1.041 -1.854
O3 -1.824 -0.707 -1.809
C4 0.415 -0.350 -1.044
C5 -0.102 0.639 -0.008
C6 1.043 1.510 0.507
N7 2.022 0.716 1.253
C8 -0.838 -0.107 1.107
C9 -1.421 0.770 2.187
F10 -0.416 1.233 3.045
H11 0.185 -2.980 -2.133
H12 0.629 -1.828 -3.377
H13 -1.018 -2.515 -3.361
H14 1.059 0.163 -1.768
H15 1.055 -1.099 -0.574
H16 -0.824 1.297 -0.499
H17 0.636 2.338 1.094
H18 1.550 1.947 -0.356
H19 1.692 0.589 2.201
H20 2.894 1.222 1.322
H21 -0.173 -0.837 1.574
H22 -1.665 -0.662 0.661
H23 -1.918 1.649 1.774
H24 -2.126 0.217 2.806

OCOC(=S)CCc1ccccc1

Positions:
O1 -2.817 -0.044 -1.639
C2 -3.232 0.793 -0.630
O3 -2.135 1.239 0.197
C4 -1.589 0.354 1.028
S5 -2.027 -1.216 1.168
C6 -0.475 0.990 1.805
C7 0.671 1.442 0.879
C8 1.288 0.290 0.135
C9 2.254 -0.508 0.747
C10 2.794 -1.604 0.085
C11 2.371 -1.917 -1.202
C12 1.409 -1.129 -1.821
C13 0.870 -0.032 -1.155
H14 -2.641 -0.901 -1.231
H15 -3.610 1.705 -1.077
H16 -3.961 0.328 0.031
H17 -0.111 0.273 2.535
H18 -0.878 1.860 2.327
H19 1.423 1.933 1.496
H20 0.286 2.181 0.177
H21 2.588 -0.267 1.749
H22 3.545 -2.210 0.573
H23 2.791 -2.769 -1.719
H24 1.075 -1.366 -2.822
H25 0.112 0.572 -1.639

O=C(O)N(F)c1ccccc1

Positions:
O1 0.132 1.161 -2.518
C2 0.639 0.076 -2.418
O3 0.976 -0.718 -3.439
N4 1.029 -0.461 -1.197
F5 1.329 -1.812 -1.293
C6 0.322 -0.171 0.006
C7 0.200 1.159 0.401
C8 -0.477 1.452 1.576
C9 -1.007 0.435 2.363
C10 -0.858 -0.886 1.966
C11 -0.196 -1.201 0.783
H12 0.737 -0.224 -4.231
H13 0.619 1.942 -0.209
H14 -0.581 2.484 1.880
H15 -1.525 0.672 3.281
H16 -1.259 -1.685 2.572
H17 -0.080 -2.226 0.475